Electron affinities of radicals (computed, isolated molecules, 298.15 K, ±0.5 kcal/mol)

radical           anion              electron affinity (kcal/mol)
CC(=O)C=C([O])CF  CC(=O)C=C([O-])CF  70.5